Electron affinities of radicals, calculated (isolated molecules, 298.15 K, from a machine-learned potential, ±3 kJ/mol)

radical,anion,electron affinity (kJ/mol)
[C]#CCCO[SiH2]c1ccc(C(F)(F)F)cc1,[C-]#CCCO[SiH2]c1ccc(C(F)(F)F)cc1,324.8